**Bonds broken and formed (computed, gas phase, 298.15 K, bond dissociation enthalpies in kJ/mol, ±1.9 kJ/mol)**

O=C(C=CCF)CBr + ClCl → FCCl + O=C(C=CCl)CBr; broken C-C in O=C(C=CCF)CBr 431, Cl-Cl in ClCl 242; formed C-Cl in FCCl 355, C-Cl in O=C(C=CCl)CBr 396; ΔH 673 - 751 = -78 kJ/mol

PCC1CO1 + Br → BrC1CO1 + CP; broken C-C in PCC1CO1 387, Br-H in Br 365; formed C-Br in BrC1CO1 311, C-H in CP 410; ΔH 752 - 721 = 31 kJ/mol